A distorted molecule: computed positions (Å), relaxed positions (Å), forces (eV/Å, ±0.009) and work on the way back, half of force times distance (eV); atoms in the order of the SMILES, hydrogens last

# C#CCCCCC=C

20
positions, relaxed positions, forces, work
C 0.632 0.930 3.246 0.660 0.936 3.265 5.670 2.868 6.643 0.151
C -0.055 0.576 2.403 -0.103 0.578 2.402 -6.303 -2.727 -5.930 0.152
C -1.094 0.181 1.349 -1.012 0.165 1.333 14.273 -0.730 -3.517 0.619
C -0.801 1.079 0.120 -0.888 1.037 0.080 -4.500 -1.845 -1.734 0.269
C 0.558 1.078 -0.524 0.523 1.091 -0.495 -0.525 0.107 -0.196 0.007
C 1.124 -0.286 -0.885 1.092 -0.277 -0.877 -1.864 0.187 0.300 0.032
C 0.219 -0.985 -1.849 0.253 -0.987 -1.892 0.627 0.087 -0.708 0.026
C -0.272 -2.207 -1.750 -0.281 -2.197 -1.728 -0.178 -0.726 0.603 0.004
H 1.301 1.282 4.051 1.324 1.245 4.033 -0.894 -0.524 -1.149 0.010
H -0.802 -0.867 1.081 -0.814 -0.877 1.082 -0.598 0.682 0.146 0.000
H -1.931 0.205 1.671 -2.037 0.206 1.704 -10.595 0.626 3.899 0.626
H -1.630 0.604 -0.649 -1.577 0.644 -0.669 1.995 1.301 1.252 0.066
H -1.236 2.056 0.355 -1.215 2.049 0.320 0.626 0.139 -0.218 0.010
H 0.560 1.730 -1.395 0.515 1.734 -1.379 -0.227 0.012 -0.161 0.004
H 1.212 1.528 0.161 1.190 1.560 0.231 1.193 0.711 1.028 0.034
H 2.087 -0.125 -1.301 2.097 -0.130 -1.281 0.934 -0.139 -0.344 0.002
H 1.178 -0.834 0.039 1.202 -0.904 0.010 0.417 -0.563 0.285 0.021
H 0.043 -0.475 -2.774 0.069 -0.453 -2.821 -0.121 0.498 -0.405 0.013
H -0.864 -2.703 -2.522 -0.880 -2.661 -2.498 0.202 0.344 0.297 0.009
H -0.068 -2.745 -0.832 -0.120 -2.759 -0.817 -0.134 -0.310 -0.091 0.005

Sum of the work: 2.060 eV. Energy above the relaxed shape: 1.870 eV